**Proton affinities, computed (gas phase, 298.15 K, machine-learned potential, ±1.8 kJ/mol)**

**N=C(O)CC=O**

ion formed	atom	proton affinity (kJ/mol)
[NH2+]=C(O)CC=O	N	928.9
N=C(O)CC=[OH+]	O	791.8

**N=C(O)CCC(=O)O**

ion formed	atom	proton affinity (kJ/mol)
[NH2+]=C(O)CCC(=O)O	N	966.5

**N=C(O)CCCl**

ion formed	atom	proton affinity (kJ/mol)
[NH2+]=C(O)CCCl	N	923.5
N=C([OH2+])CCCl	O	754.3

**N=C(O)CCF**

ion formed	atom	proton affinity (kJ/mol)
[NH2+]=C(O)CCF	N	923.5
N=C([OH2+])CCF	O	753.5